Electron affinities of radicals, calculated (isolated molecules, 298.15 K, machine-learned potential, ±2 kJ/mol)

radical: anion | electron affinity (kJ/mol)
[O]N=CC1CCSC1: [O-]N=CC1CCSC1 | 169
[CH2]C(=O)CNS(=O)(=O)CC(C)(C)C: [CH2-]C(=O)CNS(=O)(=O)CC(C)(C)C | 265
CC(=O)[CH]NS(=O)(=O)CC(C)(C)C: CC(=O)[CH-]NS(=O)(=O)CC(C)(C)C | 223
CC(=O)C[N]S(=O)(=O)CC(C)(C)C: CC(=O)C[N-]S(=O)(=O)CC(C)(C)C | 332
CC(=O)CNS(=O)(=O)[CH]C(C)(C)C: CC(=O)CNS(=O)(=O)[CH-]C(C)(C)C | 204